## Calculated conformers of CCOCc1cccc2cc(N)ccc12 (gas phase, atoms numbered as in the SMILES, hydrogens last, machine-learned potential, ±0.4 kJ/mol)

| conformer | shape | relative energy (kJ/mol) |
| --- | --- | --- |
| 1 | C1-C2-O3-C4 179°; C2-O3-C4-C5 65°; O3-C4-C5-C6 -119°; C10-C11-N12-H27 -152° | 0.00 |
| 2 | C1-C2-O3-C4 -180°; C2-O3-C4-C5 -65°; O3-C4-C5-C6 119°; C10-C11-N12-H27 -152° | 0.05 |
| 3 | C1-C2-O3-C4 178°; C2-O3-C4-C5 180°; O3-C4-C5-C6 113°; C10-C11-N12-H27 -153° | 4.07 |
| 4 | C1-C2-O3-C4 -67°; C2-O3-C4-C5 -56°; O3-C4-C5-C6 121°; C10-C11-N12-H27 -24° | 4.54 |
| 5 | C1-C2-O3-C4 -179°; C2-O3-C4-C5 180°; O3-C4-C5-C6 1°; C10-C11-N12-H27 -153° | 4.65 |